## Conformers (computed, isolated molecules, atoms numbered as in the SMILES, hydrogens last, ±0.1 kcal/mol)

### CC[P@H]C[Si](C)(C)C

conformer: shape, relative energy (kcal/mol)
1: C1-C2-P3-C4 -74°; C2-P3-C4-Si5 -168°; P3-C4-Si5-C6 177°, 0.00
2: C1-C2-P3-C4 170°; C2-P3-C4-Si5 -168°; P3-C4-Si5-C6 -62°, 0.00
3: C1-C2-P3-C4 169°; C2-P3-C4-Si5 91°; P3-C4-Si5-C6 -50°, 0.66
4: C1-C2-P3-C4 167°; C2-P3-C4-Si5 -90°; P3-C4-Si5-C6 177°, 0.75
5: C1-C2-P3-C4 -80°; C2-P3-C4-Si5 -92°; P3-C4-Si5-C6 59°, 0.92

### CC[P@H]S(C)(=O)=O

1: C1-C2-P3-S4 -80°; C2-P3-S4-C5 102°, 0.00
2: C1-C2-P3-S4 -87°; C2-P3-S4-C5 -175°, 0.21
3: C1-C2-P3-S4 168°; C2-P3-S4-C5 178°, 0.46
4: C1-C2-P3-S4 -84°; C2-P3-S4-C5 -59°, 0.77
5: C1-C2-P3-S4 174°; C2-P3-S4-C5 -58°, 1.06

### CC[P@H]SC

1: C1-C2-P3-S4 -73°; C2-P3-S4-C5 113°, 0.00
2: C1-C2-P3-S4 -70°; C2-P3-S4-C5 -52°, 0.10
3: C1-C2-P3-S4 166°; C2-P3-S4-C5 114°, 0.54
4: C1-C2-P3-S4 169°; C2-P3-S4-C5 -56°, 0.56

### CN(C)C[P@H]C(F)F

1: C1-N2-C4-P5 162°; N2-C4-P5-C6 -76°; C4-P5-C6-F7 -173°, 0.00
2: C1-N2-C4-P5 79°; N2-C4-P5-C6 50°; C4-P5-C6-F7 72°, 0.00
3: C1-N2-C4-P5 -61°; N2-C4-P5-C6 -170°; C4-P5-C6-F7 73°, 1.34
4: C1-N2-C4-P5 74°; N2-C4-P5-C6 176°; C4-P5-C6-F7 -169°, 1.54
5: C1-N2-C4-P5 -65°; N2-C4-P5-C6 -111°; C4-P5-C6-F7 77°, 1.64